**Computed geometry and vibrations (isolated molecules, Å, at the energy minimum)**

Nc1cccc(CC[C@H]2C[C@@H]3CCCS[C@H]3S2)c1, C15H21NS2:

39
Nc1cccc(CC[C@H]2C[C@@H]3CCCS[C@H]3S2)c1
N 3.236 -3.750 1.243
C 2.535 -2.869 2.071
C 1.993 -3.310 3.278
C 1.247 -2.440 4.061
C 1.026 -1.129 3.655
C 1.562 -0.675 2.449
C 1.284 0.724 1.971
C -0.105 0.861 1.342
C -0.326 -0.045 0.136
C -1.702 0.149 -0.510
C -1.564 1.270 -1.529
C -2.776 1.528 -2.412
C -2.522 2.669 -3.398
C -1.320 2.426 -4.303
S 0.235 2.237 -3.386
C -0.359 0.874 -2.369
S 0.898 0.291 -1.201
C 2.314 -1.550 1.670
H 3.856 -3.299 0.592
H 3.699 -4.497 1.733
H 2.154 -4.332 3.597
H 0.836 -2.789 4.999
H 0.446 -0.457 4.274
H 2.036 1.023 1.239
H 1.358 1.418 2.810
H -0.861 0.605 2.091
H -0.266 1.901 1.050
H -0.183 -1.081 0.437
H -2.451 0.378 0.251
H -2.010 -0.767 -1.019
H -1.303 2.196 -1.007
H -3.019 0.612 -2.961
H -3.643 1.765 -1.792
H -3.406 2.812 -4.023
H -2.363 3.596 -2.844
H -1.163 3.269 -4.974
H -1.472 1.536 -4.916
H -0.631 0.053 -3.038
H 2.730 -1.204 0.730

Harmonic vibrations (cm^-1): 21, 30, 32, 53, 93, 141, 158, 181, 223, 242, 274, 284, 303, 311, 317, 340, 355, 400, 414, 429, 454, 468, 518, 526, 540, 580, 613, 655, 669, 685, 711, 730, 742, 795, 820, 832, 853, 881, 883, 886, 904, 916, 940, 972, 981, 987, 1011, 1014, 1022, 1054, 1068, 1092, 1098, 1101, 1132, 1135, 1145, 1164, 1184, 1188, 1200, 1209, 1214, 1242, 1250, 1267, 1298, 1310, 1316, 1324, 1339, 1347, 1350, 1358, 1368, 1369, 1384, 1397, 1402, 1468, 1476, 1484, 1490, 1495, 1496, 1504, 1534, 1642, 1655, 1670, 3014, 3015, 3020, 3030, 3032, 3037, 3038, 3044, 3068, 3070, 3082, 3084, 3091, 3093, 3107, 3153, 3170, 3177, 3196, 3568, 3671
Zero-point energy: 9.123 eV
Entropy at 298.15 K (vibrations below 60 cm^-1 counted as 60): 549.9 J/(mol K)
Rotational constants (GHz): 0.877, 0.155, 0.145

Nc1cccc(CC[C@H]2C[C@@H]3CCCS[C@@H]3S2)c1, C15H21NS2:

39
Nc1cccc(CC[C@H]2C[C@@H]3CCCS[C@@H]3S2)c1
N 2.268 4.747 0.565
C 1.819 3.527 1.079
C 0.808 3.494 2.041
C 0.418 2.283 2.595
C 1.021 1.093 2.202
C 2.030 1.111 1.241
C 2.654 -0.168 0.751
C 2.104 -0.600 -0.612
C 0.599 -0.809 -0.617
C 0.048 -1.205 -1.990
C -1.281 -1.924 -1.778
C -2.368 -0.944 -1.336
C -3.662 -1.609 -0.884
C -3.432 -2.487 0.335
S -2.350 -3.882 -0.038
C -0.951 -2.994 -0.733
S 0.079 -2.150 0.524
C 2.421 2.330 0.689
H 2.702 4.678 -0.341
H 1.577 5.479 0.582
H 0.340 4.417 2.359
H -0.365 2.268 3.341
H 0.707 0.151 2.633
H 2.472 -0.964 1.475
H 3.736 -0.046 0.673
H 2.339 0.170 -1.354
H 2.594 -1.524 -0.928
H 0.118 0.107 -0.272
H 0.757 -1.880 -2.477
H -0.064 -0.322 -2.622
H -1.605 -2.430 -2.691
H -2.568 -0.265 -2.167
H -1.992 -0.333 -0.512
H -4.393 -0.837 -0.633
H -4.084 -2.213 -1.690
H -2.998 -1.909 1.152
H -4.359 -2.937 0.688
H -0.350 -3.776 -1.197
H 3.213 2.353 -0.052

Harmonic vibrations (cm^-1): 18, 31, 39, 70, 96, 127, 150, 192, 222, 228, 264, 281, 306, 316, 329, 344, 380, 390, 426, 427, 460, 494, 524, 543, 549, 605, 623, 639, 661, 672, 706, 710, 742, 792, 813, 819, 855, 867, 881, 896, 911, 921, 947, 959, 983, 986, 996, 1014, 1026, 1050, 1058, 1082, 1094, 1116, 1117, 1137, 1141, 1168, 1181, 1186, 1197, 1202, 1219, 1238, 1274, 1282, 1298, 1313, 1314, 1328, 1329, 1340, 1350, 1358, 1363, 1373, 1384, 1400, 1414, 1467, 1474, 1485, 1489, 1492, 1496, 1502, 1534, 1641, 1655, 1669, 3010, 3025, 3028, 3033, 3040, 3042, 3047, 3057, 3067, 3071, 3073, 3083, 3085, 3088, 3110, 3149, 3171, 3180, 3197, 3563, 3666
Zero-point energy: 9.127 eV
Entropy at 298.15 K (vibrations below 60 cm^-1 counted as 60): 548.4 J/(mol K)
Rotational constants (GHz): 0.698, 0.176, 0.167

Nc1cccc(CCCc2ccnnn2)c1, C12H14N4:

30
Nc1cccc(CCCc2ccnnn2)c1
N 1.507 2.816 0.446
C 1.336 1.473 0.771
C 2.429 0.598 0.803
C 2.243 -0.732 1.149
C 0.973 -1.217 1.449
C -0.124 -0.357 1.426
C -1.515 -0.876 1.686
C -2.498 -0.635 0.536
C -2.051 -1.221 -0.808
C -0.990 -0.402 -1.485
C 0.259 -0.890 -1.824
C 1.136 0.029 -2.359
N 0.798 1.306 -2.564
N -0.429 1.700 -2.269
N -1.314 0.875 -1.743
C 0.074 0.985 1.110
H 2.320 2.994 -0.120
H 0.692 3.234 0.025
H 3.416 0.967 0.556
H 3.094 -1.398 1.173
H 0.833 -2.261 1.701
H -1.919 -0.407 2.586
H -1.458 -1.947 1.889
H -3.457 -1.079 0.806
H -2.673 0.433 0.400
H -1.688 -2.242 -0.676
H -2.913 -1.260 -1.476
H 0.543 -1.915 -1.638
H 2.150 -0.230 -2.630
H -0.772 1.662 1.081

Harmonic vibrations (cm^-1): 48, 67, 75, 79, 98, 196, 228, 237, 257, 273, 311, 337, 355, 408, 432, 461, 506, 528, 541, 586, 607, 683, 687, 708, 740, 788, 792, 813, 843, 862, 879, 889, 899, 943, 975, 980, 993, 1000, 1014, 1023, 1050, 1071, 1096, 1105, 1143, 1154, 1172, 1184, 1197, 1234, 1259, 1272, 1316, 1328, 1346, 1353, 1380, 1384, 1391, 1426, 1480, 1488, 1498, 1502, 1534, 1580, 1617, 1637, 1656, 1675, 3029, 3041, 3051, 3072, 3091, 3102, 3162, 3169, 3177, 3194, 3195, 3214, 3554, 3650
Zero-point energy: 6.718 eV
Entropy at 298.15 K (vibrations below 60 cm^-1 counted as 60): 486.1 J/(mol K)
Rotational constants (GHz): 0.676, 0.649, 0.461

Nc1cccc(CCOC#C[C@H]2SC[C@H]3SCN[C@]34CCC[C@H]24)c1, C19H24N2OS2:

48
Nc1cccc(CCOC#C[C@H]2SC[C@H]3SCN[C@]34CCC[C@H]24)c1
N -3.915 -0.470 -0.873
C -2.902 -0.026 -1.727
C -2.249 -0.909 -2.591
C -1.254 -0.444 -3.437
C -0.903 0.903 -3.446
C -1.566 1.798 -2.610
C -1.234 3.268 -2.657
C -0.810 3.856 -1.329
O 0.419 3.235 -0.872
C 0.270 2.402 0.115
C 0.147 1.650 1.050
C 0.033 0.699 2.154
S -1.383 -0.428 1.914
C -0.692 -1.294 0.491
C 0.589 -2.038 0.836
S 1.245 -2.834 -0.663
C 2.563 -1.532 -0.844
N 2.315 -0.498 0.127
C 1.739 -1.116 1.318
C 2.788 -1.935 2.079
C 2.204 -2.102 3.484
C 1.356 -0.836 3.722
C 1.337 -0.076 2.384
C -2.558 1.325 -1.754
H -3.915 -0.005 0.021
H -3.930 -1.470 -0.750
H -2.504 -1.961 -2.577
H -0.740 -1.140 -4.085
H -0.125 1.260 -4.107
H -0.440 3.439 -3.384
H -2.105 3.836 -2.996
H -0.582 4.915 -1.430
H -1.568 3.722 -0.559
H -0.207 1.236 3.074
H -0.525 -0.577 -0.314
H -1.453 -1.993 0.148
H 0.379 -2.811 1.575
H 2.547 -1.132 -1.854
H 3.518 -2.016 -0.655
H 1.662 0.181 -0.247
H 3.704 -1.342 2.109
H 3.009 -2.885 1.593
H 2.983 -2.228 4.232
H 1.575 -2.991 3.529
H 0.341 -1.098 4.020
H 1.775 -0.205 4.505
H 2.144 0.661 2.379
H -3.084 2.009 -1.098

Harmonic vibrations (cm^-1): 6, 25, 37, 42, 58, 72, 80, 108, 134, 155, 174, 197, 216, 226, 229, 236, 241, 278, 283, 305, 321, 350, 386, 411, 415, 437, 442, 449, 465, 497, 515, 525, 540, 561, 577, 605, 628, 660, 674, 686, 705, 719, 728, 738, 761, 785, 790, 800, 821, 843, 858, 863, 885, 900, 926, 937, 941, 970, 980, 983, 990, 1007, 1014, 1034, 1043, 1056, 1073, 1076, 1094, 1109, 1112, 1136, 1142, 1147, 1170, 1186, 1190, 1193, 1208, 1235, 1237, 1251, 1261, 1264, 1275, 1282, 1287, 1297, 1306, 1318, 1326, 1339, 1342, 1344, 1351, 1357, 1373, 1378, 1398, 1412, 1456, 1475, 1487, 1495, 1496, 1501, 1507, 1510, 1521, 1535, 1640, 1658, 1670, 2342, 3032, 3038, 3048, 3049, 3055, 3056, 3062, 3069, 3075, 3078, 3092, 3095, 3106, 3117, 3118, 3131, 3141, 3159, 3171, 3181, 3200, 3505, 3549, 3648
Zero-point energy: 10.964 eV
Entropy at 298.15 K (vibrations below 60 cm^-1 counted as 60): 650.0 J/(mol K)
Rotational constants (GHz): 0.324, 0.167, 0.155